Bird cut from potassium bromide, K19Br19, calculated:

Root-mean-square spreads of the atoms along three axes (Å): as cut 5.8 × 3.9 × 2.0, relaxed 4.2 × 2.7 × 2.2

Energy released: 16.0 eV, ±2%

As cut (Å):
Br -9.62 -0.00 0.01
K -9.62 3.20 -0.02
Br -6.42 -0.02 -3.21
K -6.39 -0.00 0.00
Br -6.42 -0.01 3.21
Br -6.45 3.19 0.02
K -3.22 -12.83 3.20
Br -3.23 -9.63 3.21
Br -3.17 -6.42 0.01
K -3.21 -6.40 3.19
K -3.18 -3.19 0.03
Br -3.24 -3.19 3.16
K -3.20 0.01 -3.19
Br -3.20 0.01 0.01
K -3.23 0.00 3.19
K -3.14 3.23 0.01
Br -3.23 6.38 -0.01
K -3.18 9.58 -0.02
Br -3.20 9.62 3.21
Br -3.22 12.81 -0.01
K -3.18 12.75 3.19
K -0.01 -9.61 3.21
Br 0.02 -6.38 3.20
Br -0.02 -3.18 0.01
K -0.01 -3.18 3.18
Br -0.02 -0.02 -3.20
K -0.02 0.02 0.01
Br -0.01 0.03 3.20
Br 0.01 3.18 -0.01
K -0.00 6.43 0.01
Br -0.03 9.61 0.02
K 3.22 -0.02 -3.18
Br 3.23 -0.00 -0.00
K 3.17 -0.01 3.22
K 3.20 3.20 -0.03
K 6.38 -0.02 0.03
Br 6.39 -0.02 3.19
K 6.40 3.21 3.19

Relaxed (Å):
Br (-6.56, -0.15, 3.44); K (-6.72, 2.77, 2.58); Br (-4.85, -2.09, -2.32); K (-5.95, -0.72, 0.37); Br (-3.76, 3.45, 3.52); Br (-6.23, 2.40, -0.52); K (-4.80, -4.82, -0.60); Br (-5.63, -6.96, 1.52); Br (-1.69, -5.44, -0.38); K (-4.93, -5.00, 3.84); K (-1.92, -2.33, -1.09); Br (-3.88, -2.85, 1.84); K (-3.79, 1.05, -2.70); Br (-2.98, 0.45, 0.30); K (-3.38, 0.08, 3.42); K (-3.38, 3.56, 0.30); Br (-2.31, 4.01, -2.68); K (-1.06, 6.70, -1.80); Br (1.47, 5.81, 3.81); Br (-1.69, 7.94, 0.95); K (1.38, 7.78, 1.42); K (-2.59, -7.63, 1.66); Br (-2.01, -6.03, 4.25); Br (1.26, -2.51, 0.30); K (-0.85, -3.73, 2.44); Br (-0.46, 0.10, -2.76); K (0.04, 0.47, 0.55); Br (-0.12, -0.46, 3.60); Br (-0.27, 3.54, 1.17); K (-1.63, 5.75, 3.18); Br (1.97, 6.01, -1.13); K (2.31, -1.19, -2.31); Br (2.98, 1.28, -0.51); K (2.96, -0.67, 2.34); K (0.67, 3.09, -2.00); K (2.95, 3.99, 1.34); Br (3.67, 1.99, 3.65); K (0.71, 2.62, 4.25)

* * *

Boat cut from potassium bromide, K15Br15, heated, 1.5 ps at each temperature:

{"temperature (K)": "300", "bonds left from before heating": "100%", "pieces": "1", "outcome": "bends but holds"}
{"temperature (K)": "700", "bonds left from before heating": "98%", "pieces": "1", "outcome": "bends but holds"}
{"temperature (K)": "1100", "bonds left from before heating": "98%", "pieces": "1", "outcome": "bends but holds"}
{"temperature (K)": "1600", "bonds left from before heating": "75%", "pieces": "1", "outcome": "rearranges"}
{"temperature (K)": "2200", "bonds left from before heating": "51%", "pieces": "1", "outcome": "loses its order and draws into a ball"}

Relaxed (Å):
K (-5.71, 0.04, 2.85); Br (-4.69, -0.17, 5.79); Br (-5.84, 3.12, 2.83); K (-4.69, 3.08, 5.75); Br (-2.85, -0.11, 1.63); K (-1.68, -0.07, 4.66); K (-2.90, 3.11, 1.73); Br (-1.69, 3.15, 4.71); K (0.07, 0.06, 0.42); Br (1.26, -0.08, 3.38); K (2.48, 0.17, 6.27); Br (-0.37, -0.16, 7.71); K (-3.50, -0.01, 8.70); Br (-2.76, -0.11, 11.74); Br (-0.02, 3.27, 0.41); K (1.24, 3.24, 3.40); Br (2.46, 3.28, 6.33); K (-0.42, 3.23, 7.76); Br (-3.58, 3.18, 8.69); K (-2.65, 3.02, 11.66); Br (2.98, 0.04, -0.77); K (4.19, 0.10, 2.13); K (0.18, 0.06, 10.84); K (2.91, 3.12, -0.67); Br (4.22, 3.28, 2.15); Br (0.33, 3.11, 10.87); Br (5.43, -0.05, 5.09); K (8.27, 0.41, 6.16); K (5.39, 3.38, 5.11); Br (8.29, 3.35, 6.19)

* * *

Dog cut from gold, Au60:

Root-mean-square spreads of the atoms along three axes (Å): as cut 6.3 × 3.2 × 2.1, relaxed 3.8 × 2.5 × 2.3

Energy released: 26.7 eV, error not measured

* * *

Fish cut from silicon, H40Si34, heated, 1.5 ps at each temperature:

temperature (K)	bonds left from before heating	pieces	outcome
300	100%	1	holds its shape
700	100%	1	holds its shape
1100	100%	1	holds its shape
1600	100%	1	holds its shape
2200	100%	1	holds its shape

* * *

House cut from calcium oxide, Ca28O28, heated, 1.5 ps at each temperature:

temperature (K)  bonds left from before heating  pieces  outcome
300              98%                             1       holds its shape
700              98%                             1       holds its shape
1100             99%                             1       holds its shape
1600             98%                             1       holds its shape
2200             98%                             1       holds its shape

Relaxed (Å):
Ca (-4.49, -4.57, 0.07); O (-4.71, -4.63, 2.25); Ca (-4.97, -4.49, 4.39); O (-4.58, -2.38, -0.07); Ca (-4.75, -2.28, 2.20); O (-4.94, -2.34, 4.46); Ca (-4.58, 0.02, -0.07); O (-4.73, -0.02, 2.21); Ca (-5.00, -0.02, 4.47); O (-4.47, 2.19, 0.05); Ca (-4.73, 2.32, 2.24); O (-4.91, 2.13, 4.41); O (-2.34, -4.66, 0.19); Ca (-2.33, -4.72, 2.52); O (-2.85, -4.68, 4.88); Ca (-2.26, -4.53, 7.03); Ca (-2.29, -2.33, 0.05); O (-2.37, -2.37, 2.44); Ca (-2.61, -2.32, 4.82); O (-2.27, -2.32, 7.09); O (-2.32, -0.00, 0.08); Ca (-2.36, 0.02, 2.48); O (-2.63, -0.02, 4.83); Ca (-2.32, -0.02, 7.12); Ca (-2.30, 2.33, 0.14); O (-2.34, 2.36, 2.48); Ca (-2.81, 2.36, 4.88); O (-2.16, 2.18, 6.99); Ca (-0.05, -4.69, 0.14); O (-0.01, -4.71, 2.49); Ca (0.46, -4.71, 4.88); O (-0.19, -4.53, 6.99); O (-0.03, -2.35, 0.08); Ca (0.01, -2.37, 2.48); O (0.28, -2.34, 4.83); Ca (-0.03, -2.33, 7.12); Ca (-0.06, -0.02, 0.05); O (0.02, 0.01, 2.44); Ca (0.25, -0.04, 4.82); O (-0.08, -0.03, 7.09); O (-0.01, 2.30, 0.18); Ca (-0.02, 2.37, 2.52); O (0.50, 2.33, 4.88); Ca (-0.09, 2.18, 7.03); O (2.12, -4.55, 0.05); Ca (2.38, -4.67, 2.24); O (2.56, -4.48, 4.41); Ca (2.23, -2.37, -0.07); O (2.38, -2.33, 2.21); Ca (2.64, -2.33, 4.47); O (2.23, 0.03, -0.07); Ca (2.40, -0.07, 2.20); O (2.59, -0.01, 4.46); Ca (2.15, 2.22, 0.07); O (2.36, 2.27, 2.25); Ca (2.62, 2.14, 4.39)

* * *

Stool cut from calcium oxide, Ca13O13:

Root-mean-square spreads of the atoms along three axes (Å): as cut 3.0 × 2.6 × 1.9, relaxed 2.5 × 1.8 × 1.5

Energy released: 30.3 eV, ±2%

As cut (Å):
Ca (-4.67, -2.38, -2.37); Ca (-4.68, 2.32, -2.36); O (-4.69, 2.31, 0.01); Ca (-2.35, -2.32, -4.71); O (-2.33, -2.37, -2.36); Ca (-2.35, -2.39, -0.05); O (-2.31, 0.01, 0.03); Ca (-2.38, 2.37, -4.70); O (-2.34, 2.37, -2.37); Ca (-2.36, 2.34, -0.02); O (-0.01, -2.37, -0.02); Ca (0.04, 0.02, -0.03); O (-0.01, 2.37, 0.02); O (2.34, -4.70, -4.70); Ca (2.35, -4.71, -2.39); O (2.34, -4.71, 0.02); Ca (2.33, -2.33, -4.68); O (2.34, -2.34, -2.36); Ca (2.37, -2.36, -0.03); O (2.35, -0.00, 0.01); Ca (2.36, 2.35, -4.69); O (2.33, 2.31, -2.38); Ca (2.34, 2.32, 0.03); O (2.32, 4.71, -4.69); Ca (2.36, 4.65, -2.35); O (2.34, 4.69, 0.02)

Relaxed (Å):
Ca (-3.08, -0.05, -1.49); Ca (-3.61, 2.64, -2.45); O (-3.71, 1.94, -0.49); Ca (-0.38, -2.27, -3.60); O (-1.62, -1.76, -1.94); Ca (-1.11, -2.17, 0.14); O (-1.34, -0.03, 0.26); Ca (-1.47, 1.09, -4.22); O (-3.55, 0.82, -3.53); Ca (-1.61, 2.14, 0.21); O (0.57, -0.26, -3.76); Ca (0.12, 0.35, -1.45); O (-1.43, 1.98, -2.15); O (1.35, -3.27, -2.96); Ca (1.82, -4.23, -1.11); O (0.80, -3.11, 0.48); Ca (2.67, -1.57, -2.47); O (3.45, -2.87, -0.89); Ca (2.50, -1.78, 0.66); O (2.23, -0.14, -0.76); Ca (1.69, 1.52, -4.57); O (2.34, 2.44, -2.78); Ca (2.58, 2.03, -0.71); O (-0.04, 2.70, -4.67); Ca (0.29, 3.37, -2.54); O (0.57, 2.66, -0.36)